Reaction enthalpies from bond strengths (computed, gas phase, 298.15 K, bond dissociation enthalpies in kJ/mol, ±2 kJ/mol):

C=CC(C=O)CCO + ammonia (N) -> hydroxylamine (NO) + C=CC(C=O)CC; broken O-C in C=CC(C=O)CCO 397, N-H in ammonia (N) 449; formed O-N in hydroxylamine (NO) 266, C-H in C=CC(C=O)CC 424; ΔH 846 - 690 = 156 kJ/mol

C=CCC(C)C=O + bromine (BrBr) -> bromomethane (CBr) + C=CCC(Br)C=O; broken C-C in C=CCC(C)C=O 335, Br-Br in bromine (BrBr) 192; formed C-Br in bromomethane (CBr) 294, C-Br in C=CCC(Br)C=O 253; ΔH 527 - 547 = -20 kJ/mol

C=CCC(C=O)CCCl + bromine (BrBr) -> C=CCC(Br)CCCl + O=CBr; broken C-C in C=CCC(C=O)CCCl 349, Br-Br in bromine (BrBr) 192; formed C-Br in C=CCC(Br)CCCl 302, C-Br in O=CBr 283; ΔH 541 - 585 = -44 kJ/mol